**Electron affinities of radicals, calculated (gas phase, 298.15 K, from a machine-learned potential, ±1.9 kJ/mol)**

radical	anion	electron affinity (kJ/mol)
C=NC(=O)[CH]SC	C=NC(=O)[CH-]SC	197
[CH2]S(=O)CC(=O)N=C	C=NC(=O)CS([CH2-])=O	212
C=NC(=O)[CH]S(C)=O	C=NC(=O)[CH-]S(C)=O	277